Calculated electron affinities of radicals (gas phase, 298.15 K, from a machine-learned potential, ±0.6 kcal/mol):

radical	anion	electron affinity (kcal/mol)
COC(=O)[CH]OC(=O)C=CC(=O)O	COC(=O)[CH-]OC(=O)C=CC(=O)O	57.9
COC(=O)COC(=O)C=CC([O])=O	COC(=O)COC(=O)C=CC(=O)[O-]	87.9
[O]c1cc(C(F)(F)F)ccn1	[O-]c1cc(C(F)(F)F)ccn1	74.4